# Conformers of C=C(C)[C@H](CC(C)C)OC(C)=O, calculated (isolated molecules, atoms numbered as in the SMILES, hydrogens last, ±0.1 kcal/mol)

{"conformer": "1", "shape": "C1-C2-C4-C5 -121°; C2-C4-C5-C6 59°; C4-C5-C6-C7 -176°; C2-C4-O9-C10 -152°; C4-O9-C10-C11 -180°", "energy_above_the_lowest_kcal_per_mol": 0.00}
{"conformer": "2", "shape": "C1-C2-C4-C5 -127°; C2-C4-C5-C6 58°; C4-C5-C6-C7 -176°; C2-C4-O9-C10 -88°; C4-O9-C10-C11 177°", "energy_above_the_lowest_kcal_per_mol": 0.10}
{"conformer": "3", "shape": "C1-C2-C4-C5 -125°; C2-C4-C5-C6 179°; C4-C5-C6-C7 -58°; C2-C4-O9-C10 -96°; C4-O9-C10-C11 179°", "energy_above_the_lowest_kcal_per_mol": 0.24}
{"conformer": "4", "shape": "C1-C2-C4-C5 -126°; C2-C4-C5-C6 156°; C4-C5-C6-C7 -179°; C2-C4-O9-C10 -92°; C4-O9-C10-C11 179°", "energy_above_the_lowest_kcal_per_mol": 1.22}
{"conformer": "5", "shape": "C1-C2-C4-C5 11°; C2-C4-C5-C6 70°; C4-C5-C6-C7 -177°; C2-C4-O9-C10 -149°; C4-O9-C10-C11 -179°", "energy_above_the_lowest_kcal_per_mol": 1.56}